**Calculated geometry (isolated molecules, Å, at the energy minimum)**

26
C9H12N2O2Si
H 0.0331 0.5083 2.3735
C -1.0901 0.1106 0.5830
H -1.6432 3.3062 0.7352
C -0.1682 -1.3120 -1.2487
H -1.1916 -1.5315 -1.5111
H 0.7100 -2.5099 -2.8105
H 1.6116 0.4898 1.0121
N 3.2973 -2.0955 -2.3678
H 3.4782 -0.4752 -0.2782
C -0.8226 0.9084 1.8295
C 2.4549 -0.7003 -0.5327
O 3.0272 -2.8189 -3.3151
H 0.7182 2.8780 0.6568
N -2.2504 -0.1006 0.0898
C 0.8796 -1.8536 -1.9718
H -4.2980 0.2157 0.1811
Si -0.5019 2.7324 1.4715
O 4.4307 -1.8034 -2.0143
C -3.4145 0.4323 0.7736
H -3.5410 -0.0323 1.7551
H -0.3274 3.4502 2.7483
H -1.6802 0.8521 2.4997
C 1.3908 -0.1680 0.1857
C 2.1790 -1.5345 -1.6002
C 0.0706 -0.4617 -0.1618
H -3.3519 1.5134 0.9170

Structure: C/N=C(\C[SiH3])c1ccc([N+](=O)[O-])cc1

29
C8H17NO2Si
H 1.9569 0.6199 -1.5389
C -0.8417 1.0888 -0.2042
C 2.5179 0.6296 -0.6033
C -2.9653 -1.9158 -0.1254
H 3.4019 -0.7194 2.2758
H 0.5358 -1.9404 -0.6380
H 1.8982 -0.5724 3.1836
O -1.5378 -0.5458 -1.8417
H 0.2648 1.8807 1.3986
H -3.4903 -2.2557 0.7591
H 2.7643 1.6676 -0.3766
H -2.2527 -2.6636 -0.4642
H 2.7596 0.8760 2.6641
C 2.4838 -0.1380 2.3720
H -2.0226 3.3931 -2.0116
H 1.9497 -2.5134 0.2388
C -1.5824 2.3992 -2.0456
O -2.2737 -0.7242 0.2722
C 1.0553 -1.8932 0.3202
Si 1.5229 -0.1400 0.7718
N -0.8331 2.2029 -0.8175
H 3.4506 0.0868 -0.7639
H -0.6440 0.4125 1.8096
H -0.8856 2.3755 -2.8833
C -0.0378 0.8959 1.0407
H -3.6622 -1.6967 -0.9296
H -2.3618 1.6605 -2.2326
C -1.5808 -0.1328 -0.7104
H 0.4101 -2.3373 1.0802

Structure: C/N=C(/C[Si](C)(C)C)C(=O)OC

28
C8H17NOSi
H -1.9676 -2.4034 -2.4810
H -2.2507 -0.6410 -2.4518
H 1.3756 -0.9797 1.5755
C 1.6523 0.0690 1.6912
C -1.2057 -0.2032 0.1194
H -3.1280 -1.6695 -1.3357
N -1.8402 -0.2547 1.2218
C -1.0766 -1.3767 -0.8336
H 2.1370 0.6758 -2.2500
H -2.0492 -1.8068 2.5775
C -2.1728 -1.5459 -1.8472
C 2.3182 0.1657 -1.3023
C -0.4751 1.0340 -0.2868
H -0.9014 1.8704 0.2697
H 2.0220 -0.8773 -1.4111
H 1.0441 0.4916 2.4919
H -3.5351 -1.3122 1.7868
C 1.9416 2.7639 0.2457
H 1.4396 3.2628 1.0757
H 2.6988 0.1125 1.9970
H -0.6044 1.2311 -1.3554
C -2.4744 -1.4986 1.6235
Si 1.3896 0.9857 0.0921
H -2.3606 -2.3296 0.9211
H 3.3926 0.1945 -1.1130
O -0.1096 -2.1062 -0.7772
H 1.7230 3.3245 -0.6646
H 3.0169 2.8234 0.4208

Structure: C/N=C(/C[Si](C)(C)C)C(C)=O

28
C8H17NOSi
C -1.0720 -0.9741 -1.8455
C -1.9774 0.9076 0.9215
H -0.0997 3.3456 2.0793
C 0.2649 -0.7491 -1.1736
C 0.5821 0.6545 -0.7836
H 1.3438 3.1565 1.0859
C 0.6467 0.1731 2.2679
H -1.5599 -2.9425 -1.1813
H 0.4907 -0.8967 2.1189
H -2.4558 -2.3772 -2.6205
H -2.2316 -0.1516 0.8618
H -0.1941 3.5847 0.3355
H -2.4635 1.4089 0.0852
H 0.1972 0.4401 3.2260
H 0.1347 1.3302 -1.5145
Si -0.1332 1.1730 0.8945
N 0.9866 -1.7932 -1.0187
H 2.7692 -2.6148 -0.3340
H -0.7452 -2.8946 -2.7218
H 2.9426 -1.0209 -1.0765
H -2.3969 1.2965 1.8512
C 0.2675 2.9818 1.1185
H 2.2684 -1.1652 0.5483
C 2.3083 -1.6368 -0.4344
C -1.4945 -2.3894 -2.1170
H 1.7199 0.3530 2.3447
H 1.6601 0.8211 -0.7658
O -1.7590 -0.0205 -2.1522

Structure: C/N=C(\C[Si](C)(C)C)C(C)=O